## Geometry (computed, isolated molecules, Å, at the energy minimum)

### NC(=O)[C@@H]1C=C[C@H](F)C=C1, C7H8FNO

18
C7H8FNO
H -1.58 -0.63 -2.48
H 0.57 0.65 -2.66
C 0.73 -0.71 0.53
C -1.61 -0.76 -0.35
H 0.90 2.12 2.32
H 0.39 1.83 0.69
H -1.06 -1.55 1.52
C -0.73 -1.06 0.61
H -2.65 -1.01 -0.24
C -1.22 -0.08 -1.62
C 0.24 0.19 -1.74
C 1.05 0.19 1.73
O 1.44 -0.27 2.79
C 1.11 -0.10 -0.77
N 0.84 1.51 1.53
F -1.90 1.16 -1.67
H 1.32 -1.61 0.71
H 2.16 0.13 -0.91

Rotational constants (GHz): 2.640, 0.893, 0.859

### NC(=O)[C@@H]1C=C[C@H](c2ccc(F)cc2)C=C1, C13H12FNO

28
C13H12FNO
H 1.17 1.14 -2.14
H -4.38 -0.38 -1.88
C -0.76 -1.12 -0.77
C -3.37 -0.57 -1.57
C -2.91 -1.87 -1.47
H 0.26 -1.34 -0.47
N 1.90 -1.26 1.92
H -1.14 1.70 1.53
C 2.23 1.04 -0.34
H 2.99 1.76 1.51
C -0.25 1.34 -0.46
C 2.25 1.04 1.16
F -3.74 -2.88 -1.78
H -0.70 2.26 -0.87
H 3.18 0.90 -0.83
H 0.93 -1.04 1.97
C -2.49 0.46 -1.25
C -1.19 0.20 -0.85
H -2.84 1.49 -1.32
C -1.62 -2.17 -1.08
C -0.20 1.48 1.03
H 2.23 -2.16 2.23
H 0.87 1.47 2.83
C 2.82 -0.31 1.62
C 0.91 1.35 1.76
C 1.11 1.17 -1.06
O 4.02 -0.52 1.64
H -1.30 -3.20 -1.03

Rotational constants (GHz): 1.132, 0.288, 0.256

### NC(=O)[C@@H]1C=C[C@@H](c2ccc(F)cc2)C=C1, C13H12FNO

28
C13H12FNO
C -2.11 -0.15 2.79
H 1.42 -1.65 0.47
C -0.05 1.24 -0.77
H 1.49 1.24 2.73
H -3.12 -0.53 2.83
C -1.40 -0.11 1.60
O 0.01 -0.28 -4.82
H -0.96 1.43 -2.65
C 0.67 0.42 0.25
H 2.48 -0.44 -4.51
H -0.27 2.26 -0.50
C -0.09 0.39 1.56
C -0.22 0.81 3.95
C -0.44 0.78 -1.96
F -2.20 0.27 5.09
C 0.59 -0.50 -3.78
C 0.92 -0.99 -0.23
H 2.39 -0.70 -2.80
C -1.51 0.31 3.94
H -1.85 -0.46 0.68
H 0.73 -2.48 -1.67
C 0.48 0.85 2.75
C 0.53 -1.45 -1.42
N 1.94 -0.62 -3.69
H 1.64 0.89 0.47
H 0.21 1.17 4.87
H -1.11 -1.08 -2.73
C -0.17 -0.61 -2.45

Rotational constants (GHz): 1.885, 0.217, 0.211

### NC(=O)[C@@H]1C=C[C@H](c2ccccc2)C=C1, C13H13NO

28
C13H13NO
H -3.60 1.33 2.92
C -2.36 0.04 1.72
C 0.61 -2.13 -2.38
H -0.91 -1.03 0.56
H 0.28 2.84 1.93
C 1.16 0.74 0.43
H 2.53 -1.31 -2.49
N -0.68 -1.73 -2.32
H 1.96 -0.96 1.58
C -1.13 -0.12 1.09
C -1.69 2.21 2.50
H 1.85 1.46 0.90
C -0.46 2.05 1.87
H -1.90 3.12 3.05
H 0.67 2.15 -1.20
H -1.40 -2.39 -2.58
H 1.07 0.67 -3.05
H -3.10 -0.75 1.67
H 2.36 -2.45 -0.27
O 0.95 -3.24 -2.77
H -0.93 -0.82 -1.98
C 0.99 1.13 -1.01
C -0.17 0.89 1.16
C -2.65 1.21 2.43
C 1.21 0.31 -2.04
C 1.73 -0.63 0.58
C 1.64 -1.12 -1.87
C 1.95 -1.46 -0.44

Rotational constants (GHz): 1.281, 0.375, 0.333